# Conformers (computed, gas phase, atoms numbered as in the SMILES, hydrogens last, machine-learned potential, ±0.4 kJ/mol)

## C#CC[C@@H]1CCC=C[C@@H]1C#CC

{"conformer": "1", "shape": "C2-C3-C4-C5 -177°", "relative_energy_kj_per_mol": 0.0}
{"conformer": "2", "shape": "C2-C3-C4-C5 -66°", "relative_energy_kj_per_mol": 0.4}
{"conformer": "3", "shape": "C2-C3-C4-C5 -66°", "relative_energy_kj_per_mol": 0.4}
{"conformer": "4", "shape": "C2-C3-C4-C5 -57°", "relative_energy_kj_per_mol": 1.9}
{"conformer": "5", "shape": "C2-C3-C4-C5 41°", "relative_energy_kj_per_mol": 11.9}

## O[C@@H](c1csc2c(CCCN3CCSC3)cccc12)C1CCC1

{"conformer": "1", "shape": "H24-O1-C2-C3 52°; O1-C2-C3-C4 -130°; C6-C7-C8-C9 -107°; C7-C8-C9-C10 63°; C8-C9-C10-N11 59°", "relative_energy_kj_per_mol": 0.0}
{"conformer": "2", "shape": "H24-O1-C2-C3 53°; O1-C2-C3-C4 38°; C6-C7-C8-C9 109°; C7-C8-C9-C10 -61°; C8-C9-C10-N11 -63°", "relative_energy_kj_per_mol": 2.2}
{"conformer": "3", "shape": "H24-O1-C2-C3 53°; O1-C2-C3-C4 39°; C6-C7-C8-C9 103°; C7-C8-C9-C10 -62°; C8-C9-C10-N11 150°", "relative_energy_kj_per_mol": 3.6}
{"conformer": "4", "shape": "H24-O1-C2-C3 -70°; O1-C2-C3-C4 14°; C6-C7-C8-C9 79°; C7-C8-C9-C10 60°; C8-C9-C10-N11 55°", "relative_energy_kj_per_mol": 6.2}
{"conformer": "5", "shape": "H24-O1-C2-C3 53°; O1-C2-C3-C4 -133°; C6-C7-C8-C9 -179°; C7-C8-C9-C10 179°; C8-C9-C10-N11 -58°", "relative_energy_kj_per_mol": 8.7}